## Conformers of CC(=O)NCN(C)/C=C\c1ccc([N+](=O)[O-])cc1, computed (gas phase, atoms numbered as in the SMILES, hydrogens last, ±0.004 eV)

conformer,shape,energy above the lowest (eV)
1,C1-C2-N4-C5 -175°; C2-N4-C5-N6 67°; N4-C5-N6-C7 -113°; C5-N6-C8-C9 29°; C8-C9-C10-C11 39°,0.000
2,C1-C2-N4-C5 -176°; C2-N4-C5-N6 68°; N4-C5-N6-C7 -113°; C5-N6-C8-C9 29°; C8-C9-C10-C11 -143°,0.001
3,C1-C2-N4-C5 -176°; C2-N4-C5-N6 -96°; N4-C5-N6-C7 86°; C5-N6-C8-C9 47°; C8-C9-C10-C11 32°,0.031
4,C1-C2-N4-C5 -179°; C2-N4-C5-N6 93°; N4-C5-N6-C7 -79°; C5-N6-C8-C9 -153°; C8-C9-C10-C11 41°,0.043
5,C1-C2-N4-C5 177°; C2-N4-C5-N6 103°; N4-C5-N6-C7 -68°; C5-N6-C8-C9 -177°; C8-C9-C10-C11 -37°,0.053